# Electron affinities of radicals, computed (isolated molecules, 298.15 K, machine-learned potential, ±3 kJ/mol)

| radical | anion | electron affinity (kJ/mol) |
| --- | --- | --- |
| C=CC1NCOC1([S])OC(C=O)NC(=O)COC(F)(F)F | C=CC1NCOC1([S-])OC(C=O)NC(=O)COC(F)(F)F | 321.3 |
| C=CC1NCOC1(S)O[C](C=O)NC(=O)COC(F)(F)F | C=CC1NCOC1(S)O[C-](C=O)NC(=O)COC(F)(F)F | 211.5 |
| C=CC1NCOC1(S)OC(C=O)[N]C(=O)COC(F)(F)F | C=CC1NCOC1(S)OC(C=O)[N-]C(=O)COC(F)(F)F | 382.9 |
| C=CC1NCOC1(S)OC(C=O)NC(=O)[CH]OC(F)(F)F | C=CC1NCOC1(S)OC(C=O)NC(=O)[CH-]OC(F)(F)F | 245.3 |